Proton affinities, calculated (gas phase, 298.15 K, ±0.02 eV)

**O=C(NC(O)F)c1ccccc1**

ion formed	atom	proton affinity (eV)
OC(F)NC(=[OH+])c1ccccc1	O	9.095

**CC(=O)c1cc(C=O)nc(C)n1**

ion formed	atom	proton affinity (eV)
CC(=O)c1cc(C=O)[nH+]c(C)n1	N	9.238
CC(=[OH+])c1cc(C=O)nc(C)n1	O	8.691
CC(=O)c1cc(C=[OH+])nc(C)n1	O	8.404

**CC(=O)c1c(C)cccc1S**

ion formed	atom	proton affinity (eV)
CC(=[OH+])c1c(C)cccc1S	O	8.984
CC(=O)c1c(C)cccc1[SH2+]	S	8.622

**C=CCNC=CNC(C)=O**

ion formed	atom	proton affinity (eV)
C=CC[NH2+]C=CNC(C)=O	N	9.959

**CC(=O)Oc1cc(Cc2ccccc2)[nH]n1**

ion formed	atom	proton affinity (eV)
CC(=O)Oc1cc(Cc2ccccc2)[nH][nH+]1	N	9.845
CC(=[OH+])Oc1cc(Cc2ccccc2)[nH]n1	O	9.352

**CC(=O)Nc1cccc(CN)n1**

ion formed	atom	proton affinity (eV)
CC(=O)Nc1cccc(CN)[nH+]1	N	10.293
CC(=O)Nc1cccc(C[NH3+])n1	N	9.991
CC(=[OH+])Nc1cccc(CN)n1	O	9.853

**O=C=NCBr**

ion formed	atom	proton affinity (eV)
O=C=[NH+]CBr	N	7.748
[OH+]=C=NCBr	O	7.230

**COCCC(=O)OC**

ion formed	atom	proton affinity (eV)
COCCC(=[OH+])OC	O	9.190

**NC(O)CC1CCC1**

ion formed	atom	proton affinity (eV)
[NH3+]C(O)CC1CCC1	N	9.485

**Clc1c[nH]cn1**

ion formed	atom	proton affinity (eV)
Clc1c[nH]c[nH+]1	N	9.491

**C=CCC1NC(=O)NC1=O**

ion formed	atom	proton affinity (eV)
C=CCC1NC(=[OH+])NC1=O	O	8.735
C=CCC1NC(=O)NC1=[OH+]	O	8.692

**O=CC=Cn1nnnc1OC(F)(F)F**

ion formed	atom	proton affinity (eV)
O=CC=Cn1nn[nH+]c1OC(F)(F)F	N	8.626
O=CC=Cn1n[nH+]nc1OC(F)(F)F	N	8.537
[OH+]=CC=Cn1nnnc1OC(F)(F)F	O	8.458
O=CC=Cn1[nH+]nnc1OC(F)(F)F	N	7.925
O=CC=Cn1nnnc1[OH+]C(F)(F)F	O	5.936